## Bond lengths and angles, calculated (gas phase, atoms numbered as in the SMILES, hydrogens last)

### O=S(=O)(N[C@H]1CC[C@H]2NCC[C@H]21)[C@H]1CCCN1

bond	length (Å)
O1=S2	1.434
S2=O3	1.433
S2-N4	1.643
N4-C5	1.462
C5-C6	1.526
C6-C7	1.525
C7-C8	1.533
C8-N9	1.467
N9-C10	1.460
C10-C11	1.520
C11-C12	1.536
S2-C13	1.801
C13-C14	1.543
C14-C15	1.537
C15-C16	1.522
C16-N17	1.465
C12-C5	1.544
N17-C13	1.441
C12-C8	1.554

angle	value (degrees)
O1-S2-O3	120.7
O1-S2-N4	105.5
O1-S2-C13	109.3
O3-S2-N4	110.6
O3-S2-C13	107.1
N4-S2-C13	102.1
S2-N4-C5	119.5
N4-C5-C6	111.6
N4-C5-C12	117.1
C6-C5-C12	104.3
C5-C6-C7	102.3
C6-C7-C8	103.8
C7-C8-N9	111.5
C7-C8-C12	106.2

### O=S(=O)(N[C@H]1CC[C@H]2NCC[C@H]21)[C@@H]1CCCN1

bond	length (Å)
O1=S2	1.433
S2=O3	1.434
S2-N4	1.636
N4-C5	1.462
C5-C6	1.525
C6-C7	1.525
C7-C8	1.533
C8-N9	1.468
N9-C10	1.460
C10-C11	1.520
C11-C12	1.536
S2-C13	1.799
C13-C14	1.533
C14-C15	1.528
C15-C16	1.521
C16-N17	1.469
C12-C5	1.543
N17-C13	1.450
C12-C8	1.555

angle	value (degrees)
O1-S2-O3	120.7
O1-S2-N4	109.8
O1-S2-C13	108.1
O3-S2-N4	106.7
O3-S2-C13	107.2
N4-S2-C13	103.0
S2-N4-C5	120.3
N4-C5-C6	111.4
N4-C5-C12	116.9
C6-C5-C12	104.2
C5-C6-C7	102.2
C6-C7-C8	103.7
C7-C8-N9	111.5
C7-C8-C12	106.1

### O=S(=O)(N[C@H]1CC[C@H]2NCC[C@H]2N1)[C@H]1N[C@H]2CN[C@@H]2S1

bond	length (Å)
O1=S2	1.425
S2=O3	1.426
S2-N4	1.627
N4-C5	1.445
C5-C6	1.540
C6-C7	1.531
C7-C8	1.521
C8-N9	1.467
N9-C10	1.462
C10-C11	1.519
C11-C12	1.526
C12-N13	1.462
S2-C14	1.791
C14-N15	1.450
N15-C16	1.442
C16-C17	1.541
C17-N18	1.513
N18-C19	1.484
C19-S20	1.804
N13-C5	1.468
S20-C14	1.934
C12-C8	1.558
C19-C16	1.506

angle	value (degrees)
O1-S2-O3	122.2
O1-S2-N4	106.9
O1-S2-C14	104.3
O3-S2-N4	106.6
O3-S2-C14	108.2
N4-S2-C14	108.0
S2-N4-C5	123.1
N4-C5-C6	109.4
N4-C5-N13	113.0
C6-C5-N13	112.3
C5-C6-C7	111.3
C6-C7-C8	111.9
C7-C8-N9	111.4
C7-C8-C12	110.6